## Dissociation curves (computed, isolated molecules, molecules kept rigid in the shapes that they have in contact, zero with the same shapes far apart, ±0.4 kJ/mol)

### ethylene, C=C and chloromethane, CCl, C···Cl

distance (Å): energy (kJ/mol)
3.35: -4.2
3.55: -8.0
3.75: -8.9
3.95: -8.4
4.15: -7.3
4.45: -5.6
4.75: -4.1
5.25: -2.4
5.75: -1.4
6.75: -0.5
7.75: -0.3
9.75: -0.1

### fluoromethane, CF and dimethyl sulfoxide, CS(C)=O, C···S

3.71: -10.4
3.91: -20.2
4.11: -22.4
4.31: -21.2
4.51: -18.7
4.81: -14.6
5.11: -11.2
5.61: -7.2
6.11: -4.8
7.11: -2.4
8.11: -1.3
10.11: -0.6

### N/C=C/[N+](=O)[O-] and hydrogen chloride, Cl, O···Cl

2.76: -10.1
2.96: -24.3
3.16: -27.5
3.36: -25.7
3.56: -22.2
3.86: -16.7
4.16: -12.1
4.66: -7.0
5.16: -4.2
6.16: -1.8
7.16: -0.8
9.16: -0.2

### N#CC[C@@H](O)S and ethylene oxide, C1CO1, H···O

1.39: -12.3
1.59: -38.4
1.79: -43.9
1.99: -41.1
2.19: -35.5
2.49: -26.9
2.79: -19.9
3.29: -12.3
3.79: -7.9
4.79: -3.7
5.79: -2.1
7.79: -0.8

### formaldehyde, C=O and acetaldehyde, CC=O, O···C

2.43: -8.7
2.63: -18.0
2.83: -20.1
3.03: -19.0
3.23: -16.7
3.53: -13.1
3.83: -10.0
4.33: -6.5
4.83: -4.4
5.83: -2.2
6.83: -1.3
8.83: -0.6

### CCC(O)=C=O and acetonitrile, CC#N, H···N

1.58: -15.9
1.78: -33.3
1.98: -37.2
2.18: -35.2
2.38: -31.0
2.68: -24.3
2.98: -18.6
3.48: -11.9
3.98: -7.8
4.98: -3.8
5.98: -2.0
7.98: -0.8